Bond dissociation enthalpy by substituent, computed (gas phase, 298.15 K, ±0.5 kcal/mol)

substituent: molecule, product, bond dissociation enthalpy (kcal/mol)
methylthio: CSCNC(=O)NCN, CSCNC(=O)N[CH]N + [H], 93.1
benzyl: NCNC(=O)NCCc1ccccc1, N[CH]NC(=O)NCCc1ccccc1 + [H], 91.8
acetyl: CC(=O)CNC(=O)NCN, CC(=O)CNC(=O)N[CH]N + [H], 91.5
mercapto: NCNC(=O)NCS, N[CH]NC(=O)NCS + [H], 92.5
isopropyl: CC(C)CNC(=O)NCN, CC(C)CNC(=O)N[CH]N + [H], 92.2
tert-butyl: CC(C)(C)CNC(=O)NCN, CC(C)(C)CNC(=O)N[CH]N + [H], 92.6
cyano: N#CCNC(=O)NCN, N#CCNC(=O)N[CH]N + [H], 92.6
vinyl: C=CCNC(=O)NCN, C=CCNC(=O)N[CH]N + [H], 92.9
fluoro: NCNC(=O)NCF, N[CH]NC(=O)NCF + [H], 92.6
amino: NCNC(=O)NCN, N[CH]NC(=O)NCN + [H], 94.8
chloro: NCNC(=O)NCCl, N[CH]NC(=O)NCCl + [H], 92.9
methyl: CCNC(=O)NCN, CCNC(=O)N[CH]N + [H], 92.0
phenyl: NCNC(=O)NCc1ccccc1, N[CH]NC(=O)NCc1ccccc1 + [H], 92.3
dimethylamino: CN(C)CNC(=O)NCN, CN(C)CNC(=O)N[CH]N + [H], 94.9
ethyl: CCCNC(=O)NCN, CCCNC(=O)N[CH]N + [H], 92.8
acetoxy: CC(=O)OCNC(=O)NCN, CC(=O)OCNC(=O)N[CH]N + [H], 92.3
H: CNC(=O)NCN, CNC(=O)N[CH]N + [H], 92.3
methoxy: COCNC(=O)NCN, COCNC(=O)N[CH]N + [H], 94.8
aminomethyl: NCCNC(=O)NCN, N[CH]NC(=O)NCCN + [H], 92.1
methylsulfonyl: CS(=O)(=O)CNC(=O)NCN, CS(=O)(=O)CNC(=O)N[CH]N + [H], 92.4
carboxy: NCNC(=O)NCC(=O)O, N[CH]NC(=O)NCC(=O)O + [H], 92.4
bromo: NCNC(=O)NCBr, N[CH]NC(=O)NCBr + [H], 92.7
acetamido: CC(=O)NCNC(=O)NCN, CC(=O)NCNC(=O)N[CH]N + [H], 93.1
cyclopropyl: NCNC(=O)NCC1CC1, N[CH]NC(=O)NCC1CC1 + [H], 93.6
trifluoromethyl: NCNC(=O)NCC(F)(F)F, N[CH]NC(=O)NCC(F)(F)F + [H], 92.9
hydroxymethyl: NCNC(=O)NCCO, N[CH]NC(=O)NCCO + [H], 92.8
carbamoyl: NCNC(=O)NCC(N)=O, N[CH]NC(=O)NCC(N)=O + [H], 92.7
formyl: NCNC(=O)NCC=O, N[CH]NC(=O)NCC=O + [H], 91.4
ethynyl: C#CCNC(=O)NCN, C#CCNC(=O)N[CH]N + [H], 92.2
nitro: NCNC(=O)NC[N+](=O)[O-], N[CH]NC(=O)NC[N+](=O)[O-] + [H], 91.8
methoxycarbonyl: COC(=O)CNC(=O)NCN, COC(=O)CNC(=O)N[CH]N + [H], 92.6
hydroxy: NCNC(=O)NCO, N[CH]NC(=O)NCO + [H], 92.7

mercapto: COC(=O)CCCCCS, COC(=O)CC[CH]CCS + [H], 98.9
amino: COC(=O)CCCCCN, COC(=O)CC[CH]CCN + [H], 99.3
ethyl: CCCCCCCC(=O)OC, CCCC[CH]CCC(=O)OC + [H], 99.3
fluoro: COC(=O)CCCCCF, COC(=O)CC[CH]CCF + [H], 99.3
acetoxy: COC(=O)CCCCCOC(C)=O, COC(=O)CC[CH]CCOC(C)=O + [H], 98.9
ethynyl: C#CCCCCCC(=O)OC, C#CCC[CH]CCC(=O)OC + [H], 99.9
bromo: COC(=O)CCCCCBr, COC(=O)CC[CH]CCBr + [H], 99.7
nitro: COC(=O)CCCCC[N+](=O)[O-], COC(=O)CC[CH]CC[N+](=O)[O-] + [H], 99.2
phenyl: COC(=O)CCCCCc1ccccc1, COC(=O)CC[CH]CCc1ccccc1 + [H], 98.5
carbamoyl: COC(=O)CCCCCC(N)=O, COC(=O)CC[CH]CCC(N)=O + [H], 97.2
acetyl: COC(=O)CCCCCC(C)=O, COC(=O)CC[CH]CCC(C)=O + [H], 98.3
H: CCCCCC(=O)OC, CC[CH]CCC(=O)OC + [H], 99.0
methoxycarbonyl: COC(=O)CCCCCC(=O)OC, COC(=O)CC[CH]CCC(=O)OC + [H], 97.6
cyano: COC(=O)CCCCCC#N, COC(=O)CC[CH]CCC#N + [H], 98.7
hydroxy: COC(=O)CCCCCO, COC(=O)CC[CH]CCO + [H], 97.7
methylthio: COC(=O)CCCCCSC, COC(=O)CC[CH]CCSC + [H], 99.5
tert-butyl: COC(=O)CCCCCC(C)(C)C, COC(=O)CC[CH]CCC(C)(C)C + [H], 99.4
methoxy: COCCCCCC(=O)OC, COCC[CH]CCC(=O)OC + [H], 99.2
chloro: COC(=O)CCCCCCl, COC(=O)CC[CH]CCCl + [H], 99.4
hydroxymethyl: COC(=O)CCCCCCO, COC(=O)CC[CH]CCCO + [H], 98.6
isopropyl: COC(=O)CCCCCC(C)C, COC(=O)CC[CH]CCC(C)C + [H], 99.2
methyl: CCCCCCC(=O)OC, CCC[CH]CCC(=O)OC + [H], 99.1
benzyl: COC(=O)CCCCCCc1ccccc1, COC(=O)CC[CH]CCCc1ccccc1 + [H], 96.9
methylsulfonyl: COC(=O)CCCCCS(C)(=O)=O, COC(=O)CC[CH]CCS(C)(=O)=O + [H], 98.8
cyclopropyl: COC(=O)CCCCCC1CC1, COC(=O)CC[CH]CCC1CC1 + [H], 99.1
acetamido: COC(=O)CCCCCNC(C)=O, COC(=O)CC[CH]CCNC(C)=O + [H], 98.1
dimethylamino: COC(=O)CCCCCN(C)C, COC(=O)CC[CH]CCN(C)C + [H], 98.8
carboxy: COC(=O)CCCCCC(=O)O, COC(=O)CC[CH]CCC(=O)O + [H], 99.2
aminomethyl: COC(=O)CCCCCCN, COC(=O)CC[CH]CCCN + [H], 99.3
trifluoromethyl: COC(=O)CCCCCC(F)(F)F, COC(=O)CC[CH]CCC(F)(F)F + [H], 98.5
formyl: COC(=O)CCCCCC=O, COC(=O)CC[CH]CCC=O + [H], 96.9

2-thienyl: O=CN(Cc1cccs1)CC1CO1, [CH]=O + c1csc(C[N]CC2CO2)c1, 96.5
methylthio: CSCN(C=O)CC1CO1, CSC[N]CC1CO1 + [CH]=O, 95.1
trifluoromethyl: O=CN(CC1CO1)CC(F)(F)F, [CH]=O + FC(F)(F)C[N]CC1CO1, 94.5
H: CN(C=O)CC1CO1, C[N]CC1CO1 + [CH]=O, 94.8
4-fluorophenyl: O=CN(Cc1ccc(F)cc1)CC1CO1, [CH]=O + Fc1ccc(C[N]CC2CO2)cc1, 96.7
benzyl: O=CN(CCc1ccccc1)CC1CO1, [CH]=O + c1ccc(CC[N]CC2CO2)cc1, 95.1
hydroxymethyl: O=CN(CCO)CC1CO1, [CH]=O + OCC[N]CC1CO1, 92.7
cyclopropyl: O=CN(CC1CC1)CC1CO1, [CH]=O + C1CC1C[N]CC1CO1, 96.2